Calculated forces (±0.009 eV/Å), one bond to hydrogen stretched or pressed. Atoms in the order of the SMILES, hydrogens last

molecule,bond,relaxed length (Å),length (Å),"force on H, away from its neighbour (eV/Å)",energy above the relaxed shape (eV)
CC(=O)NCC(=O)NCS,S10–H20,1.338,1.472,-2.479,0.185
C=C(/C=C/c1ccc(N)cc1)c1ccccc1,N9–H25,1.007,0.886,8.151,0.429
CC(=O)O[C@@H]1CC[C@H]1CF,C6–H15,1.088,1.306,-3.955,0.528